Geometry and vibrations (calculated, gas phase, Å, at the energy minimum):

CP(C)c1c(NS(=O)(=O)c2n[nH]cc2Br)sc2c3c(ccc12)OC3, C14H13BrN3O3PS2

Harmonic vibrations (cm^-1): 10, 23, 36, 60, 66, 70, 84, 115, 126, 136, 151, 167, 174, 190, 204, 211, 224, 231, 240, 276, 283, 309, 319, 337, 357, 376, 386, 435, 455, 472, 477, 508, 542, 565, 569, 604, 619, 637, 652, 663, 686, 700, 711, 724, 731, 741, 776, 810, 813, 830, 851, 886, 910, 923, 939, 946, 947, 969, 1001, 1010, 1030, 1046, 1086, 1127, 1136, 1143, 1197, 1225, 1228, 1240, 1282, 1295, 1309, 1319, 1334, 1362, 1381, 1384, 1400, 1449, 1455, 1464, 1466, 1474, 1476, 1478, 1492, 1494, 1552, 1555, 1630, 1671, 3035, 3042, 3089, 3122, 3126, 3130, 3141, 3158, 3211, 3226, 3278, 3441, 3667
Zero-point energy: 683 kJ/mol
Entropy at 298.15 K (vibrations below 60 cm^-1 counted as 60): 672.3 J/(mol K)
Rotational constants (GHz): 0.278, 0.118, 0.103

37
CP(C)c1c(NS(=O)(=O)c2n[nH]cc2Br)sc2c3c(ccc12)OC3 C14H13BrN3O3PS2
O 2.7076 2.9908 -2.5637
P -1.3373 1.9770 0.0031
S 2.6386 1.7589 -1.8593
C 1.0533 -2.1257 2.4512
N 1.9939 -0.6573 -2.8265
H -2.2773 -2.5065 3.2051
C 1.0399 -0.9856 1.6764
H -2.3412 -0.4616 1.8067
H 2.2004 -4.0326 2.5066
C 0.5149 0.8933 -3.5660
C -0.2235 -0.3745 1.4501
C -1.3907 -0.9339 2.0016
H 1.0838 -2.2059 -3.7458
N 1.6893 2.0607 -0.5434
N 1.0471 -1.2158 -3.5827
O 0.4357 -3.7103 3.6395
C -1.3743 -2.0877 2.7889
H -2.6960 1.5595 2.0474
S 2.3375 -0.1673 0.8809
H -2.8870 0.0581 -0.2621
H -3.0745 3.0893 1.2388
H 0.9530 2.7293 -0.7666
C 1.6831 0.6358 -2.8139
H -2.0402 0.4891 -1.7600
H -0.6903 -0.6253 -4.6776
C 1.2116 0.9929 0.2358
C -0.0938 0.7948 0.5991
H -1.6039 2.9440 2.1992
C 1.7607 -3.2673 3.1403
C 0.1334 -0.3354 -4.0508
Br -0.3620 2.5063 -3.8545
C -2.5279 0.8864 -0.8702
H -3.3771 1.4895 -1.1916
H 2.4087 -3.0112 3.9740
C -0.1155 -2.6281 2.9741
C -2.2699 2.4110 1.5225
O 3.7897 1.0651 -1.4065

CC[C@H]1C[C@@H](C(F)(F)F)CO1, C7H11F3O

Harmonic vibrations (cm^-1): 30, 71, 100, 140, 200, 205, 248, 259, 311, 384, 452, 469, 521, 581, 601, 656, 742, 777, 804, 871, 945, 964, 979, 1005, 1040, 1078, 1089, 1119, 1155, 1168, 1184, 1206, 1228, 1264, 1288, 1300, 1313, 1316, 1351, 1364, 1402, 1419, 1428, 1434, 1483, 1498, 1506, 1516, 1524, 2956, 3022, 3037, 3042, 3071, 3081, 3101, 3115, 3129, 3134, 3135
Zero-point energy: 471 kJ/mol
Entropy at 298.15 K (vibrations below 60 cm^-1 counted as 60): 426.6 J/(mol K)
Rotational constants (GHz): 2.555, 0.590, 0.556

22
CC[C@H]1C[C@@H](C(F)(F)F)CO1 C7H11F3O
H 1.0812 -0.1130 2.2025
C 1.1783 1.2054 0.4805
H -0.1220 1.1894 2.2727
H -0.5148 -1.6959 -2.0479
F 1.2210 3.3255 1.4935
C 0.3973 0.5017 1.6105
H 2.2509 1.1555 0.6580
C -0.9986 -1.4007 -1.1141
C 0.0519 -0.7981 -0.2130
O -0.5660 -0.3115 0.9727
C 0.8426 2.6681 0.3872
H 0.0607 1.0081 -1.3716
H -2.4387 -3.0171 -1.1587
H 0.7912 -1.5651 0.0625
H -1.7217 -0.6196 -1.3575
C 0.7668 0.4269 -0.7788
H -0.9843 -3.3770 -0.2311
H -2.2053 -2.2948 0.4348
C -1.6998 -2.5930 -0.4811
H 1.6156 0.1701 -1.4073
F 1.4625 3.2516 -0.6478
F -0.4688 2.8834 0.2340

COC(=O)c1ccn(/C=N\[C@]23O[C@H]2O[C@H]3C#N)c1, C11H9N3O4

Harmonic vibrations (cm^-1): 22, 32, 52, 65, 88, 111, 131, 144, 158, 172, 227, 236, 293, 294, 328, 363, 387, 479, 499, 526, 558, 604, 611, 623, 632, 699, 713, 717, 768, 803, 840, 840, 894, 896, 944, 956, 966, 980, 993, 1011, 1025, 1058, 1092, 1098, 1147, 1165, 1186, 1216, 1221, 1236, 1260, 1270, 1336, 1349, 1409, 1439, 1463, 1482, 1497, 1508, 1522, 1540, 1611, 1727, 1782, 2295, 3065, 3119, 3146, 3163, 3182, 3258, 3262, 3281, 3315
Zero-point energy: 511 kJ/mol
Entropy at 298.15 K (vibrations below 60 cm^-1 counted as 60): 537.8 J/(mol K)
Rotational constants (GHz): 0.647, 0.306, 0.232

27
COC(=O)c1ccn(/C=N\[C@]23O[C@H]2O[C@H]3C#N)c1 C11H9N3O4
H -2.8967 0.9057 3.5411
H 3.3868 -2.3732 -0.6310
O 3.8709 -0.9189 0.7994
C -1.2036 1.1483 -2.4153
C -2.5976 0.6602 0.9305
H -2.0353 -0.6365 3.8120
C -1.7915 0.7306 -0.2941
C -2.6788 -0.0808 3.1403
C 3.5549 0.2593 0.0873
O 2.1922 0.5978 0.3130
O -1.9443 0.0323 1.9177
H 4.2875 1.0429 -0.0040
H 0.1044 -0.2664 0.2407
H -3.1706 1.7769 -1.7128
N 2.1406 -0.2512 -2.0588
O -3.7127 1.1105 1.0356
C 1.0007 0.1540 -2.4544
C -0.5246 0.2466 -0.4598
N 0.9805 -2.7551 1.4113
H 0.8640 0.2506 -3.5259
C 1.8434 -2.2722 0.8121
C 2.5192 -0.3480 -0.7278
C -2.2191 1.3106 -1.5312
N -0.1467 0.5055 -1.7633
H -3.6118 -0.6118 2.9721
H -1.1050 1.4320 -3.4479
C 2.8932 -1.6496 0.0131

COC(=O)c1ccn(/C=N\[C@]23O[C@H]2O[C@@H]3C#N)c1, C11H9N3O4

Harmonic vibrations (cm^-1): 13, 43, 57, 74, 103, 108, 132, 140, 150, 165, 225, 251, 283, 288, 330, 358, 415, 469, 480, 509, 580, 595, 608, 622, 635, 658, 750, 773, 774, 805, 831, 844, 889, 911, 928, 955, 960, 983, 996, 1012, 1024, 1067, 1076, 1105, 1146, 1164, 1186, 1213, 1221, 1232, 1253, 1298, 1330, 1343, 1412, 1432, 1449, 1482, 1496, 1509, 1517, 1539, 1609, 1712, 1787, 2297, 3067, 3126, 3150, 3169, 3181, 3264, 3264, 3275, 3282
Zero-point energy: 511 kJ/mol
Entropy at 298.15 K (vibrations below 60 cm^-1 counted as 60): 536.9 J/(mol K)
Rotational constants (GHz): 0.985, 0.205, 0.197

27
COC(=O)c1ccn(/C=N\[C@]23O[C@H]2O[C@@H]3C#N)c1 C11H9N3O4
O -0.4647 -1.9314 -3.3199
H 1.0495 -2.7048 -4.6632
C -1.1191 -0.3724 -0.6431
H -1.6301 2.1034 5.0081
C -0.9645 0.6383 1.3635
O -0.4020 1.3701 3.5026
H -0.5102 3.2819 4.3051
C 1.0715 -0.1803 -2.9463
H 0.1185 1.9777 5.3505
H 0.3014 0.5563 -2.7335
C -1.6808 0.5993 0.1260
H 1.1957 -2.4992 0.5718
H 0.7508 -0.6061 2.0351
C 2.3770 0.2673 -2.4749
H -2.5261 1.2131 -0.1296
N -0.0716 -0.9397 0.0818
C -0.6282 2.2463 4.6125
C 0.0026 -0.3257 1.3154
C 0.7295 -1.6502 -2.5741
N 3.3959 0.6076 -2.0478
O -2.1232 2.3824 2.4647
C -1.2443 1.5570 2.4726
C 0.7745 -1.9820 -0.2830
H -1.3999 -0.7609 -1.6055
N 1.1019 -2.3834 -1.4443
O 1.1012 -0.5666 -4.3469
C 0.7945 -1.8983 -3.9976

FC(F)(F)[C@H]1CCCCO[C@@H]1/C=N/c1cccnc1, C13H15F3N2O

Harmonic vibrations (cm^-1): 24, 34, 49, 71, 79, 114, 126, 163, 198, 230, 232, 264, 281, 328, 344, 394, 401, 416, 428, 450, 504, 523, 539, 570, 585, 600, 630, 684, 716, 727, 815, 820, 836, 844, 877, 893, 919, 933, 956, 964, 981, 1000, 1013, 1026, 1040, 1055, 1061, 1110, 1127, 1128, 1144, 1149, 1174, 1212, 1218, 1222, 1253, 1261, 1264, 1282, 1294, 1324, 1341, 1358, 1364, 1374, 1385, 1393, 1402, 1410, 1419, 1438, 1450, 1479, 1494, 1498, 1511, 1516, 1615, 1632, 1702, 3023, 3030, 3034, 3049, 3053, 3065, 3076, 3080, 3086, 3096, 3104, 3166, 3180, 3196, 3212
Zero-point energy: 713 kJ/mol
Entropy at 298.15 K (vibrations below 60 cm^-1 counted as 60): 545.1 J/(mol K)
Rotational constants (GHz): 0.587, 0.224, 0.184

34
FC(F)(F)[C@H]1CCCCO[C@@H]1/C=N/c1cccnc1 C13H15F3N2O
F 2.1799 -1.3796 1.5245
F 2.4452 -3.0335 0.1757
C 2.3851 -1.6937 0.2381
H -1.6900 4.6669 2.5485
H -0.9000 -1.7563 -3.6380
H -0.0035 -2.4755 0.3833
C -1.2870 -0.5500 -1.9398
C -0.8550 1.0562 3.3509
C 1.5334 -1.6472 -2.0988
H 1.3562 -1.0027 -4.1331
F 3.5975 -1.2325 -0.0887
N -1.3554 1.8261 4.3169
C -0.5845 -0.7812 -3.2617
H -2.3638 -0.4801 -2.0891
C -0.5682 -0.5117 0.9371
H -0.9292 -0.0320 -3.9785
H -0.5792 0.0457 3.6281
H -0.9524 0.3785 -1.4685
H 2.6082 -1.7103 -2.2690
H 1.4426 -0.0524 -0.6419
C -0.9175 2.8275 1.7435
H 1.2552 0.2945 -2.9632
C -0.0651 -1.4943 -0.0917
C 1.3122 -1.1354 -0.6714
N -0.0890 0.6601 1.0532
O -1.0805 -1.6614 -1.0665
C -1.4480 3.6317 2.7393
H 1.1318 -2.6568 -2.1954
H -1.4258 -0.8505 1.5250
H -2.0691 3.6913 4.7998
H -0.7238 3.2044 0.7492
C -0.6385 1.4981 2.0439
C 0.9338 -0.7316 -3.1645
C -1.6557 3.0877 4.0028

O=C1OC[C@H](c2ccco2)[C@@H]1S, C8H8O3S

Harmonic vibrations (cm^-1): 32, 66, 83, 157, 188, 217, 247, 297, 331, 380, 511, 574, 608, 658, 688, 701, 754, 768, 819, 832, 869, 882, 899, 914, 960, 999, 1033, 1051, 1080, 1098, 1127, 1171, 1190, 1222, 1228, 1242, 1267, 1284, 1332, 1362, 1408, 1443, 1521, 1549, 1641, 1847, 2694, 3054, 3076, 3135, 3150, 3262, 3272, 3295
Zero-point energy: 392 kJ/mol
Entropy at 298.15 K (vibrations below 60 cm^-1 counted as 60): 427.5 J/(mol K)
Rotational constants (GHz): 1.809, 0.548, 0.498

20
O=C1OC[C@H](c2ccco2)[C@@H]1S C8H8O3S
H 1.3107 -0.3238 -1.9733
H -1.9210 0.7242 -1.7085
H -1.0166 -0.3313 2.1780
C 2.5888 1.6712 0.2792
S 0.1552 -2.0518 0.9427
C 2.7875 0.9525 -0.8498
H -0.5868 -2.9220 1.6400
H 3.2234 2.2967 0.8784
O -3.1670 -1.8057 1.4012
C -1.5452 -0.0757 -1.0788
C -1.0207 -0.6765 1.1495
O -2.6705 -0.7666 -0.5211
C 1.5307 0.3345 -1.1519
C 0.6688 0.7288 -0.1796
C -0.7505 0.4298 0.1224
H -0.9689 -0.7807 -1.6769
O 1.3020 1.5505 0.7043
C -2.4021 -1.1631 0.7457
H 3.7065 0.8702 -1.4009
H -1.2244 1.3388 0.4994